Calculated reaction enthalpies from bond strengths (gas phase, 298.15 K, bond dissociation enthalpies in kJ/mol, ±2 kJ/mol)

CSc1cc(F)no1 + Br → Fc1cc(Br)on1 + CS: ΔH 41 kJ/mol
  broken: C-S in CSc1cc(F)no1 389, Br-H in Br 365
  formed: C-Br in Fc1cc(Br)on1 353, S-H in CS 360

CC(=O)NCN(C)C=O + F → CF + CN(C=O)CNC=O: ΔH 86 kJ/mol
  broken: C-C in CC(=O)NCN(C)C=O 374, F-H in F 570
  formed: C-F in CF 461, C-H in CN(C=O)CNC=O 397